**Electron affinities of radicals, computed (isolated molecules, 298.15 K, ±0.5 kcal/mol)**

{"radical": "[CH2]C(=O)CC#CCC(C)(C)C", "anion": "[CH2-]C(=O)CC#CCC(C)(C)C", "electron_affinity_kcal_per_mol": 46.2}
{"radical": "CC(=O)[CH]C#CCC(C)(C)C", "anion": "CC(=O)[CH-]C#CCC(C)(C)C", "electron_affinity_kcal_per_mol": 44.4}
{"radical": "C=CCOC(=O)[CH]c1ccc(Cl)cc1", "anion": "C=CCOC(=O)[CH-]c1ccc(Cl)cc1", "electron_affinity_kcal_per_mol": 51.9}
{"radical": "N[CH]C(=O)NCC=O", "anion": "N[CH-]C(=O)NCC=O", "electron_affinity_kcal_per_mol": 30.9}
{"radical": "NCC(=O)[N]CC=O", "anion": "NCC(=O)[N-]CC=O", "electron_affinity_kcal_per_mol": 74.2}
{"radical": "NCC(=O)N[CH]C=O", "anion": "NCC(=O)N[CH-]C=O", "electron_affinity_kcal_per_mol": 44.1}